**Calculated vibrations (isolated molecules, harmonic)**

C=C[C@H](N)O/C=C/C#N, C6H8N2O

Harmonic vibrations (cm^-1): 68, 108, 118, 144, 198, 246, 317, 346, 393, 408, 499, 515, 591, 650, 700, 795, 807, 861, 936, 964, 977, 1016, 1054, 1109, 1165, 1234, 1253, 1310, 1315, 1359, 1384, 1430, 1463, 1666, 1676, 1702, 2275, 3042, 3161, 3183, 3202, 3227, 3254, 3525, 3620
Zero-point energy: 3.674 eV
Entropy at 298.15 K (vibrations below 60 cm^-1 counted as 60): 398.8 J/(mol K)
Rotational constants (GHz): 3.420, 0.849, 0.750

C=C[C@H](N)O/C=C/C(F)F, C6H9F2NO

Harmonic vibrations (cm^-1): 42, 67, 106, 112, 164, 198, 254, 320, 346, 368, 405, 471, 512, 580, 619, 694, 746, 821, 838, 872, 946, 960, 976, 992, 1018, 1078, 1113, 1164, 1184, 1235, 1250, 1312, 1314, 1364, 1385, 1394, 1422, 1429, 1461, 1669, 1698, 1716, 3041, 3087, 3159, 3182, 3218, 3219, 3253, 3520, 3613
Zero-point energy: 4.086 eV
Entropy at 298.15 K (vibrations below 60 cm^-1 counted as 60): 425.6 J/(mol K)
Rotational constants (GHz): 2.534, 0.603, 0.578

C=C[C@H](N)O/C=C/C1CCC1, C9H15NO

Harmonic vibrations (cm^-1): 27, 49, 84, 90, 120, 171, 210, 270, 294, 311, 347, 401, 415, 485, 537, 601, 652, 711, 785, 799, 830, 850, 886, 914, 936, 941, 951, 961, 981, 999, 1020, 1038, 1096, 1123, 1161, 1184, 1198, 1201, 1235, 1251, 1254, 1255, 1266, 1282, 1293, 1313, 1339, 1379, 1411, 1423, 1459, 1482, 1491, 1517, 1668, 1696, 1724, 3012, 3044, 3053, 3058, 3067, 3113, 3116, 3132, 3139, 3153, 3157, 3177, 3252, 3514, 3605
Zero-point energy: 6.196 eV
Entropy at 298.15 K (vibrations below 60 cm^-1 counted as 60): 453.1 J/(mol K)
Rotational constants (GHz): 2.852, 0.418, 0.380

C=C[C@H](N)O/C=C\C1CCC1, C9H15NO

Harmonic vibrations (cm^-1): 26, 37, 53, 93, 112, 168, 224, 260, 291, 336, 357, 435, 471, 536, 543, 608, 672, 718, 766, 794, 800, 844, 913, 924, 937, 942, 950, 963, 974, 998, 1023, 1040, 1060, 1086, 1111, 1158, 1195, 1202, 1242, 1254, 1255, 1263, 1266, 1287, 1289, 1318, 1344, 1358, 1426, 1454, 1466, 1482, 1491, 1517, 1660, 1700, 1717, 3013, 3052, 3055, 3067, 3084, 3114, 3117, 3126, 3132, 3157, 3169, 3187, 3253, 3511, 3604
Zero-point energy: 6.202 eV
Entropy at 298.15 K (vibrations below 60 cm^-1 counted as 60): 453.6 J/(mol K)
Rotational constants (GHz): 2.521, 0.432, 0.419

C=C[C@H](N)O/C=C/CC(C)=O, C8H13NO2

Harmonic vibrations (cm^-1): 28, 37, 51, 86, 95, 138, 162, 227, 239, 320, 331, 359, 375, 442, 468, 495, 544, 606, 683, 696, 793, 832, 842, 853, 898, 951, 958, 966, 974, 1022, 1033, 1117, 1136, 1160, 1179, 1208, 1226, 1243, 1316, 1321, 1356, 1381, 1385, 1400, 1424, 1454, 1464, 1475, 1487, 1676, 1698, 1716, 1775, 3014, 3040, 3045, 3064, 3115, 3161, 3165, 3179, 3185, 3200, 3258, 3511, 3600
Zero-point energy: 5.495 eV
Entropy at 298.15 K (vibrations below 60 cm^-1 counted as 60): 469.4 J/(mol K)
Rotational constants (GHz): 3.290, 0.427, 0.392